**Enthalpies of isomers of C10H16N2O2S (computed, gas phase, 298.15 K, from a machine-learned potential, ±0.2 kcal/mol)**

isomer: ΔH relative to the lowest isomer listed (kcal/mol)
- C#C[C@H]1CC[C@@H](C=C)[C@@]1(NN)S(C)(=O)=O: 3.8
- C#C[C@H]1CC[C@H](C=C)[C@]1(NN)S(C)(=O)=O: 1.6
- C#C[C@H]1CC[C@@H](C=C)[C@]1(NN)S(C)(=O)=O: 0.9
- C#C[C@H]1CC[C@H](C=C)[C@@]1(NN)S(C)(=O)=O: 0.0